# Calculated tautomeric equilibria (isolated molecules, 298.15 K, from a machine-learned potential, ±3 kJ/mol)

tautomer A: tautomer B; ΔH (A to B) (kJ/mol); ΔG (A to B) (kJ/mol)
CC(C)c1cccc(C(=O)NCN(C)C)c1: CC(C)c1cccc(C(O)=NCN(C)C)c1; 36; 38
CC(C)c1cccc(C(=O)NCO)c1: CC(C)c1cccc(C(O)=NCO)c1; 55; 56
CC(C)c1cccc(C(=O)NCS(C)(=O)=O)c1: CC(C)c1cccc(C(O)=NCS(C)(=O)=O)c1; 44; 46
CC(C)c1cccc(C(=O)NC[N+](=O)[O-])c1: CC(C)c1cccc(C(O)=NC[N+](=O)[O-])c1; 54; 56
CC(C)c1cccc(C(=O)NC[N+](=O)[O-])c1: CC(C)c1cccc(C(=O)NC=[N+]([O-])O)c1; 42; 41
CC(C)c1cccc(C(=O)NC[N+](=O)[O-])c1: CC(C)c1cccc(C(O)=NC=[N+]([O-])O)c1; 68; 70
CCCNC(=O)c1cccc(Br)c1: CCCN=C(O)c1cccc(Br)c1; 55; 56
CCCNC(=O)c1cccc(C(=O)OC)c1: CCCN=C(O)c1cccc(C(=O)OC)c1; 58; 59
CCCNC(=O)c1cccc(C(F)(F)F)c1: CCCN=C(O)c1cccc(C(F)(F)F)c1; 55; 55
CCCNC(=O)c1cccc(C)c1: CCCN=C(O)c1cccc(C)c1; 57; 57